**Calculated vibrations (gas phase, harmonic)**

CCc1cnc(F)s1, C5H6FNS

Vibrational wavenumbers, cm⁻¹: 54, 118, 198, 242, 311, 402, 417, 513, 579, 598, 651, 726, 751, 796, 862, 969, 1072, 1100, 1186, 1202, 1263, 1276, 1335, 1366, 1420, 1489, 1506, 1511, 1568, 1609, 3041, 3043, 3084, 3120, 3128, 3227
Zero-point energy: 65.4 kcal/mol
Entropy at 298.15 K (vibrations below 60 cm^-1 counted as 60): 365.1 J/(mol K)
Rotational constants (GHz): 4.214, 1.151, 0.960

S=C[C@@H]1CO1, C3H4OS

Vibrational wavenumbers, cm⁻¹: 102, 266, 366, 403, 830, 854, 862, 935, 1059, 1100, 1155, 1166, 1207, 1260, 1294, 1447, 1524, 3103, 3112, 3175, 3212
Zero-point energy: 40.6 kcal/mol
Entropy at 298.15 K (vibrations below 60 cm^-1 counted as 60): 307.0 J/(mol K)
Rotational constants (GHz): 18.160, 1.973, 1.927

CNC[P@@](C)C(F)(F)c1n[nH]nc1N, C6H12F2N5P

Vibrational wavenumbers, cm⁻¹: 35, 74, 89, 102, 136, 149, 162, 181, 195, 235, 260, 269, 279, 313, 341, 350, 387, 404, 419, 438, 470, 539, 612, 690, 710, 720, 731, 739, 785, 829, 882, 894, 921, 984, 991, 993, 1096, 1104, 1130, 1138, 1144, 1182, 1198, 1248, 1259, 1311, 1320, 1332, 1396, 1457, 1467, 1474, 1480, 1480, 1497, 1509, 1524, 1563, 1593, 1681, 2945, 2990, 3038, 3041, 3076, 3125, 3130, 3143, 3446, 3516, 3635, 3692
Zero-point energy: 126.8 kcal/mol
Entropy at 298.15 K (vibrations below 60 cm^-1 counted as 60): 506.8 J/(mol K)
Rotational constants (GHz): 0.711, 0.599, 0.444

COC(=O)[C@@H](N)CC=O, C5H9NO3

Vibrational wavenumbers, cm⁻¹: 61, 76, 132, 151, 167, 182, 216, 270, 337, 349, 414, 464, 586, 703, 740, 829, 872, 898, 956, 990, 1026, 1084, 1152, 1186, 1208, 1219, 1246, 1286, 1354, 1389, 1410, 1421, 1444, 1478, 1496, 1508, 1676, 1778, 1803, 2943, 3043, 3054, 3067, 3097, 3151, 3180, 3502, 3579
Zero-point energy: 91.7 kcal/mol
Entropy at 298.15 K (vibrations below 60 cm^-1 counted as 60): 410.5 J/(mol K)
Rotational constants (GHz): 2.259, 1.378, 1.124

c1coc([C@@H]2O[C@H]2c2ccco2)c1, C10H8O3

Vibrational wavenumbers, cm⁻¹: 44, 59, 64, 109, 171, 188, 301, 378, 448, 457, 608, 608, 654, 685, 750, 753, 769, 776, 822, 823, 839, 881, 882, 899, 901, 911, 944, 959, 1030, 1031, 1098, 1103, 1119, 1133, 1186, 1188, 1225, 1244, 1253, 1294, 1305, 1338, 1426, 1429, 1445, 1548, 1558, 1646, 1656, 3161, 3165, 3260, 3260, 3270, 3271, 3293, 3294
Zero-point energy: 99.9 kcal/mol
Entropy at 298.15 K (vibrations below 60 cm^-1 counted as 60): 423.2 J/(mol K)
Rotational constants (GHz): 2.906, 0.373, 0.358

c1coc([C@H]2O[C@H]2c2ccco2)c1, C10H8O3

Vibrational wavenumbers, cm⁻¹: 17, 40, 81, 136, 159, 214, 278, 418, 459, 489, 607, 609, 652, 657, 676, 747, 750, 798, 831, 840, 879, 881, 889, 890, 900, 915, 970, 973, 1023, 1025, 1093, 1100, 1106, 1130, 1172, 1172, 1231, 1236, 1248, 1257, 1273, 1382, 1401, 1444, 1477, 1550, 1552, 1651, 1651, 3132, 3141, 3262, 3263, 3278, 3280, 3294, 3295
Zero-point energy: 99.9 kcal/mol
Entropy at 298.15 K (vibrations below 60 cm^-1 counted as 60): 424.2 J/(mol K)
Rotational constants (GHz): 1.392, 0.602, 0.520